## Tautomeric equilibria (computed, gas phase, 298.15 K, ±0.5 kcal/mol)

{"tautomer_a": "C=C(O)OCC=CC(O)=CSC", "tautomer_b": "CSCC(=O)C=CCOC(C)=O", "delta_h_a_to_b_kcal_per_mol": -32.2, "delta_g_a_to_b_kcal_per_mol": -33.4}
{"tautomer_a": "C=C(O)OCC=CC(=O)CSC", "tautomer_b": "CSCC(=O)C=CCOC(C)=O", "delta_h_a_to_b_kcal_per_mol": -26.7, "delta_g_a_to_b_kcal_per_mol": -27.2}
{"tautomer_a": "CSC=C(O)C=CCOC(C)=O", "tautomer_b": "CSCC(=O)C=CCOC(C)=O", "delta_h_a_to_b_kcal_per_mol": -5.0, "delta_g_a_to_b_kcal_per_mol": -5.3}
{"tautomer_a": "CCC(O)=CCOC", "tautomer_b": "CCC(=O)CCOC", "delta_h_a_to_b_kcal_per_mol": -8.7, "delta_g_a_to_b_kcal_per_mol": -9.4}
{"tautomer_a": "CC=C(O)CCOC", "tautomer_b": "CCC(=O)CCOC", "delta_h_a_to_b_kcal_per_mol": -8.7, "delta_g_a_to_b_kcal_per_mol": -9.2}